Calculated positions (Å) and forces (kcal/mol/Å, ±0.2), one bond to hydrogen stretched or pressed. Atoms in the order of the SMILES, hydrogens last

molecule                       bond    relaxed length (Å)  length (Å)  force on H, away from its neighbour (kcal/mol/Å)  energy above the relaxed shape (kcal/mol)
COc1ccc([SiH3])s1              C1–H11  1.084               1.301       -94.7                                             12.6
C[Si](C)(C)CC(=O)/C=C\c1cccs1  C1–H15  1.091               1.004       86.0                                              3.5

COc1ccc([SiH3])s1:

atom x y z Fx Fy Fz
C1 0.251 1.761 -2.738 -30.2 61.7 -44.9
O2 -0.596 1.737 -1.599 0.3 3.4 -4.9
C3 -0.291 0.787 -0.699 0.9 -1.1 0.1
C4 0.699 -0.159 -0.702 0.1 0.5 -0.3
C5 0.645 -0.961 0.472 0.7 -0.6 -0.3
C6 -0.363 -0.634 1.342 -0.7 0.6 0.4
Si7 -0.734 -1.454 2.954 -0.1 -0.5 -0.1
S8 -1.275 0.696 0.713 0.2 -0.1 0.0
H9 1.284 1.948 -2.443 -0.7 3.9 -1.8
H10 0.189 0.817 -3.281 -2.1 2.8 -2.5
H11 -0.179 2.733 -3.488 31.8 -70.8 54.2
H12 1.425 -0.278 -1.489 0.0 -0.1 0.2
H13 1.339 -1.766 0.667 -0.1 0.0 0.0
H14 -0.644 -0.502 4.078 0.0 0.1 0.0
H15 -2.089 -2.040 2.961 0.1 0.1 0.1
H16 0.269 -2.522 3.128 -0.1 0.2 -0.1

C[Si](C)(C)CC(=O)/C=C\c1cccs1:

atom x y z Fx Fy Fz
C1 -2.727 0.148 -3.065 -26.1 33.6 69.0
Si2 -1.587 -0.274 -1.650 -1.0 1.4 1.1
C3 -1.517 -2.113 -1.375 0.2 -0.4 -0.1
C4 -2.145 0.591 -0.092 -0.2 -0.9 0.5
C5 0.157 0.321 -2.110 0.1 0.0 -1.1
C6 1.059 0.245 -0.918 -0.1 1.2 0.3
O7 1.582 -0.810 -0.592 0.3 -0.8 0.1
C8 1.212 1.499 -0.149 0.0 -0.5 0.3
C9 1.596 1.674 1.135 0.0 0.0 -0.8
C10 1.983 0.755 2.184 0.1 -0.3 0.3
C11 2.288 -0.590 2.220 -0.1 -0.2 -0.3
C12 2.607 -1.046 3.520 -0.2 1.0 0.2
C13 2.549 -0.053 4.463 0.1 -0.5 -0.6
S14 2.111 1.438 3.772 -0.1 0.3 -0.1
H15 -2.414 -0.268 -3.923 27.2 -35.9 -73.3
H16 -2.786 1.226 -3.218 -0.4 0.7 1.6
H17 -3.738 -0.215 -2.870 -0.1 0.9 1.6
H18 -1.252 -2.636 -2.295 -0.1 0.0 0.3
H19 -2.480 -2.497 -1.034 0.0 0.1 0.0
H20 -0.765 -2.359 -0.625 0.0 0.0 -0.2
H21 -3.155 0.273 0.176 0.5 0.2 -0.2
H22 -2.158 1.674 -0.214 0.1 0.4 -0.2
H23 -1.488 0.357 0.747 -0.2 0.1 0.0
H24 0.096 1.336 -2.509 0.0 -0.6 0.4
H25 0.530 -0.351 -2.885 -0.1 0.4 0.4
H26 0.924 2.397 -0.681 -0.1 0.2 0.0
H27 1.578 2.707 1.466 -0.1 0.2 0.2
H28 2.290 -1.198 1.332 0.0 0.2 0.2
H29 2.875 -2.065 3.750 0.2 -0.6 0.1
H30 2.744 -0.129 5.519 0.0 0.0 0.3